Conformers (calculated, isolated molecules, atoms numbered as in the SMILES, hydrogens last, ±0.004 eV)

**CO[C@H]1CCCC[C@H](C[C@@H]2CCC[C@H]2OC)C1**

conformer,shape,energy above the lowest (eV)
1,C1-O2-C3-C4 63°; C7-C8-C9-C10 68°; C8-C9-C10-C11 177°; C13-C14-O15-C16 -80°,0.000
2,C1-O2-C3-C4 164°; C7-C8-C9-C10 70°; C8-C9-C10-C11 -180°; C13-C14-O15-C16 -79°,0.049
3,C1-O2-C3-C4 66°; C7-C8-C9-C10 176°; C8-C9-C10-C11 -61°; C13-C14-O15-C16 -71°,0.064
4,C1-O2-C3-C4 164°; C7-C8-C9-C10 177°; C8-C9-C10-C11 -58°; C13-C14-O15-C16 -138°,0.122
5,C1-O2-C3-C4 65°; C7-C8-C9-C10 165°; C8-C9-C10-C11 -70°; C13-C14-O15-C16 49°,0.125

**CO[C@H]1CCCC[C@@](CCCc2ccn[nH]2)(N(C)C)C1**

conformer,shape,energy above the lowest (eV)
1,C1-O2-C3-C4 -62°; C7-C8-C9-C10 65°; C8-C9-C10-C11 -167°; C9-C10-C11-C12 65°; C10-C11-C12-C13 61°,0.000
2,C1-O2-C3-C4 157°; C7-C8-C9-C10 50°; C8-C9-C10-C11 146°; C9-C10-C11-C12 -70°; C10-C11-C12-C13 172°; hydrogen bond N16-H···N17 2.05 Å,0.005
3,C1-O2-C3-C4 66°; C7-C8-C9-C10 -60°; C8-C9-C10-C11 -165°; C9-C10-C11-C12 66°; C10-C11-C12-C13 48°,0.036
4,C1-O2-C3-C4 156°; C7-C8-C9-C10 -61°; C8-C9-C10-C11 180°; C9-C10-C11-C12 -62°; C10-C11-C12-C13 -66°,0.045
5,C1-O2-C3-C4 79°; C7-C8-C9-C10 -76°; C8-C9-C10-C11 178°; C9-C10-C11-C12 179°; C10-C11-C12-C13 51°,0.105

**CO[C@H]1CCCC[C@@H](CCn2ccnn2)[C@H]1CN**

conformer,shape,energy above the lowest (eV)
1,C1-O2-C3-C4 66°; C7-C8-C9-C10 -64°; C8-C9-C10-N11 -58°; C9-C10-N11-C12 123°; C8-C16-C17-N18 -56°,0.000
2,C1-O2-C3-C4 67°; C7-C8-C9-C10 -64°; C8-C9-C10-N11 -60°; C9-C10-N11-C12 -70°; C8-C16-C17-N18 -53°,0.034
3,C1-O2-C3-C4 84°; C7-C8-C9-C10 -174°; C8-C9-C10-N11 53°; C9-C10-N11-C12 74°; C8-C16-C17-N18 -137°; hydrogen bond N18-H···O2 2.29 Å,0.045
4,C1-O2-C3-C4 71°; C7-C8-C9-C10 -57°; C8-C9-C10-N11 -172°; C9-C10-N11-C12 -83°; C8-C16-C17-N18 -163°,0.064
5,C1-O2-C3-C4 70°; C7-C8-C9-C10 -66°; C8-C9-C10-N11 -54°; C9-C10-N11-C12 -72°; C8-C16-C17-N18 -167°,0.099

**CO[C@H]1CCCC[C@](/N=C\c2ccncc2)(Nc2ccccc2)C1**

conformer,shape,energy above the lowest (eV)
1,C1-O2-C3-C4 159°; C7-C8-N9-C10 -86°; N9-C10-C11-C12 -104°; C7-C8-N17-C18 -172°; C8-N17-C18-C19 -26°,0.000
2,C1-O2-C3-C4 170°; C7-C8-N9-C10 -82°; N9-C10-C11-C12 -109°; C7-C8-N17-C18 172°; C8-N17-C18-C19 3°,0.137
3,C1-O2-C3-C4 169°; C7-C8-N9-C10 -81°; N9-C10-C11-C12 84°; C7-C8-N17-C18 -174°; C8-N17-C18-C19 -21°,0.144
4,C1-O2-C3-C4 65°; C7-C8-N9-C10 -84°; N9-C10-C11-C12 -109°; C7-C8-N17-C18 173°; C8-N17-C18-C19 3°,0.150

**CO[C@H]1CCCC[C@@](/N=C\c2ccncc2)(Nc2ccccc2)C1**

conformer,shape,energy above the lowest (eV)
1,C1-O2-C3-C4 62°; C7-C8-N9-C10 149°; N9-C10-C11-C12 -128°; C7-C8-N17-C18 -71°; C8-N17-C18-C19 10°; hydrogen bond N17-H···O2 2.07 Å,0.000
2,C1-O2-C3-C4 70°; C7-C8-N9-C10 154°; N9-C10-C11-C12 -105°; C7-C8-N17-C18 -48°; C8-N17-C18-C19 -24°; hydrogen bond N17-H···O2 2.08 Å,0.071
3,C1-O2-C3-C4 150°; C7-C8-N9-C10 146°; N9-C10-C11-C12 74°; C7-C8-N17-C18 -48°; C8-N17-C18-C19 -23°,0.201

**CO[C@H]1CCCC[C@H](NC(=O)[C@H]2CCCSC2)[C@@H](CN)N1**

conformer,shape,energy above the lowest (eV)
1,C1-O2-C3-C4 80°; C7-C8-N9-C10 133°; C8-N9-C10-O11 1°; N9-C10-C12-C13 127°; C8-C18-C19-N20 -170°; C10 on C12 equatorial,0.000
2,C1-O2-C3-C4 171°; C7-C8-N9-C10 -67°; C8-N9-C10-O11 -172°; N9-C10-C12-C13 124°; C8-C18-C19-N20 66°; C10 on C12 equatorial,0.058
3,C1-O2-C3-C4 173°; C7-C8-N9-C10 -89°; C8-N9-C10-O11 -5°; N9-C10-C12-C13 -9°; C8-C18-C19-N20 -180°; C10 on C12 equatorial,0.119
4,C1-O2-C3-C4 174°; C7-C8-N9-C10 150°; C8-N9-C10-O11 166°; N9-C10-C12-C13 159°; C8-C18-C19-N20 -67°; C10 on C12 equatorial,0.145
5,C1-O2-C3-C4 172°; C7-C8-N9-C10 147°; C8-N9-C10-O11 0°; N9-C10-C12-C13 -86°; C8-C18-C19-N20 -175°,0.195